**Computed bond lengths and angles of CC(C)(C)c1cccc(-c2ccc(C#N)cc2)c1 (gas phase, atoms numbered as in the SMILES, hydrogens last)**

bond: length (Å)
C1-C2: 1.526
C2-C3: 1.533
C2-C4: 1.533
C2-C5: 1.525
C5:C6: 1.400
C6:C7: 1.387
C7:C8: 1.390
C8:C9: 1.393
C9-C10: 1.478
C10:C11: 1.398
C11:C12: 1.386
C12:C13: 1.396
C13-C14: 1.434
C14#N15: 1.158
C13:C16: 1.396
C16:C17: 1.386
C9:C18: 1.400
C18:C5: 1.392
C17:C10: 1.398

angle: value (degrees)
C1-C2-C3: 108.3
C1-C2-C4: 108.4
C1-C2-C5: 112.3
C3-C2-C4: 109.3
C3-C2-C5: 109.4
C4-C2-C5: 109.2
C2-C5-C6: 119.7
C2-C5-C18: 122.6
C6-C5-C18: 117.7
C5-C6-C7: 121.1
C6-C7-C8: 120.4
C7-C8-C9: 119.8
C8-C9-C10: 120.6
C8-C9-C18: 119.2